Heats of reaction (computed, gas phase, 298.15 K, ±1 kcal/mol)

reaction: type; reaction enthalpy (kcal/mol)
NS(=O)(=O)C1(C(=O)c2nocc2Cl)CCCCO1 + Cl ⇌ NS(=O)(=O)C1(C(=O)c2ccon2)CCCCO1 + ClCl: reverse of the chlorination of the aromatic ring; 24.3